Computed bond lengths and angles of CC(=O)[C@@H]1S[C@H](C)SC[C@@]1(Cl)[C@H](N)CCO (isolated molecules, atoms numbered as in the SMILES, hydrogens last)

bond      length (Å)
C1-C2     1.502
C2=O3     1.212
C2-C4     1.533
C4-S5     1.819
S5-C6     1.807
C6-C7     1.520
C6-S8     1.802
S8-C9     1.800
C9-C10    1.535
C10-Cl11  1.801
C10-C12   1.566
C12-N13   1.456
C12-C14   1.531
C14-C15   1.525
C15-O16   1.410
C10-C4    1.545

angle        value (degrees)
C1-C2-O3     121.8
C1-C2-C4     119.5
O3-C2-C4     118.7
C2-C4-S5     106.7
C2-C4-C10    116.1
S5-C4-C10    115.2
C4-S5-C6     99.7
S5-C6-C7     108.0
S5-C6-S8     112.1
C7-C6-S8     108.8
C6-S8-C9     98.5
S8-C9-C10    117.6
C9-C10-Cl11  107.1
C9-C10-C12   107.7